Computed effects of one substituent (isolated molecules, 298.15 K, from a machine-learned potential, ±0.5 kcal/mol)

Bond dissociation enthalpy

{"substituent": "trimethylsilyl", "molecule": "C[Si](C)(C)C(=O)CC(N)=O", "product": "C[Si](C)(C)[C]=O + [CH2]C(N)=O", "bond_dissociation_enthalpy_kcal_per_mol": 72.2}
{"substituent": "methylthio", "molecule": "CSC(=O)CC(N)=O", "product": "CS[C]=O + [CH2]C(N)=O", "bond_dissociation_enthalpy_kcal_per_mol": 80.3}
{"substituent": "acetyl", "molecule": "CC(=O)C(=O)CC(N)=O", "product": "CC(=O)[C]=O + [CH2]C(N)=O", "bond_dissociation_enthalpy_kcal_per_mol": 80.4}
{"substituent": "H", "molecule": "NC(=O)CC=O", "product": "[CH2]C(N)=O + [CH]=O", "bond_dissociation_enthalpy_kcal_per_mol": 80.4}
{"substituent": "vinyl", "molecule": "C=CC(=O)CC(N)=O", "product": "C=C[C]=O + [CH2]C(N)=O", "bond_dissociation_enthalpy_kcal_per_mol": 81.0}
{"substituent": "aminomethyl", "molecule": "NCC(=O)CC(N)=O", "product": "NC[C]=O + [CH2]C(N)=O", "bond_dissociation_enthalpy_kcal_per_mol": 81.1}
{"substituent": "benzyl", "molecule": "NC(=O)CC(=O)Cc1ccccc1", "product": "[CH2]C(N)=O + O=[C]Cc1ccccc1", "bond_dissociation_enthalpy_kcal_per_mol": 82.0}
{"substituent": "carboxy", "molecule": "NC(=O)CC(=O)C(=O)O", "product": "[CH2]C(N)=O + O=[C]C(=O)O", "bond_dissociation_enthalpy_kcal_per_mol": 83.0}
{"substituent": "dimethylamino", "molecule": "CN(C)C(=O)CC(N)=O", "product": "CN(C)[C]=O + [CH2]C(N)=O", "bond_dissociation_enthalpy_kcal_per_mol": 83.7}
{"substituent": "amino", "molecule": "NC(=O)CC(N)=O", "product": "N[C]=O + [CH2]C(N)=O", "bond_dissociation_enthalpy_kcal_per_mol": 86.0}

{"substituent": "H", "molecule": "CC(N)C(=O)O (alanine)", "product": "CC(N)[C]=O + [OH]", "bond_dissociation_enthalpy_kcal_per_mol": 108.4}
{"substituent": "4-methoxyphenyl", "molecule": "COc1ccc(NC(C)C(=O)O)cc1", "product": "COc1ccc(NC(C)[C]=O)cc1 + [OH]", "bond_dissociation_enthalpy_kcal_per_mol": 108.8}
{"substituent": "2-furyl", "molecule": "CC(Nc1ccco1)C(=O)O", "product": "CC([C]=O)Nc1ccco1 + [OH]", "bond_dissociation_enthalpy_kcal_per_mol": 109.0}
{"substituent": "4-pyridyl", "molecule": "CC(Nc1ccncc1)C(=O)O", "product": "CC([C]=O)Nc1ccncc1 + [OH]", "bond_dissociation_enthalpy_kcal_per_mol": 109.6}
{"substituent": "ethynyl", "molecule": "C#CNC(C)C(=O)O", "product": "C#CNC(C)[C]=O + [OH]", "bond_dissociation_enthalpy_kcal_per_mol": 109.7}
{"substituent": "methoxycarbonyl", "molecule": "COC(=O)NC(C)C(=O)O", "product": "COC(=O)NC(C)[C]=O + [OH]", "bond_dissociation_enthalpy_kcal_per_mol": 110.2}

Cleavage of the disulfide with hydrogen with [H][H]

{"substituent": "fluoromethyl", "molecule": "CS(=O)(=O)CSSCCF", "product": "CS(=O)(=O)CS + FCCS", "reaction_enthalpy_kcal_per_mol": -6.9}
{"substituent": "tert-butyl", "molecule": "CC(C)(C)CSSCS(C)(=O)=O", "product": "CC(C)(C)CS + CS(=O)(=O)CS", "reaction_enthalpy_kcal_per_mol": -4.9}
{"substituent": "H", "molecule": "CSSCS(C)(=O)=O", "product": "CS + CS(=O)(=O)CS", "reaction_enthalpy_kcal_per_mol": -4.9}
{"substituent": "chloro", "molecule": "CS(=O)(=O)CSSCCl", "product": "CS(=O)(=O)CS + SCCl", "reaction_enthalpy_kcal_per_mol": -4.5}
{"substituent": "isopropyl", "molecule": "CC(C)CSSCS(C)(=O)=O", "product": "CC(C)CS + CS(=O)(=O)CS", "reaction_enthalpy_kcal_per_mol": -3.9}
{"substituent": "dimethylphosphino", "molecule": "CP(C)CSSCS(C)(=O)=O", "product": "CP(C)CS + CS(=O)(=O)CS", "reaction_enthalpy_kcal_per_mol": -3.7}
{"substituent": "acetyl", "molecule": "CC(=O)CSSCS(C)(=O)=O", "product": "CC(=O)CS + CS(=O)(=O)CS", "reaction_enthalpy_kcal_per_mol": -3.7}
{"substituent": "propynyl", "molecule": "CC#CCSSCS(C)(=O)=O", "product": "CC#CCS + CS(=O)(=O)CS", "reaction_enthalpy_kcal_per_mol": -3.6}
{"substituent": "4-nitrophenyl", "molecule": "CS(=O)(=O)CSSCc1ccc([N+](=O)[O-])cc1", "product": "CS(=O)(=O)CS + O=[N+]([O-])c1ccc(CS)cc1", "reaction_enthalpy_kcal_per_mol": -2.3}
{"substituent": "4-chlorophenyl", "molecule": "CS(=O)(=O)CSSCc1ccc(Cl)cc1", "product": "CS(=O)(=O)CS + SCc1ccc(Cl)cc1", "reaction_enthalpy_kcal_per_mol": -2.3}